Calculated isomers (gas phase, 298.15 K)

**C14H19N3O4S (±1.3 kJ/mol)**

isomer: ΔH relative to the lowest isomer listed (kJ/mol)
CC(=O)c1cc2c(c(S(C)(=O)=O)c1)N[C@@H](N)CC[C@H]2/C=N\O: 2
CC(=O)c1cc2c(c(S(C)(=O)=O)c1)N[C@@H](N)CC[C@@H]2/C=N\O: 6
CC(=O)c1cc2c(c(S(C)(=O)=O)c1)N[C@@H](N)CC[C@@H]2/C=N/O: 1
CC(=O)c1cc2c(c(S(C)(=O)=O)c1)N[C@@H](N)CC[C@H]2/C=N/O: 0

**C12H24 (±0.9 kJ/mol)**

CC(C)[C@@H]1CC[C@@H](C(C)(C)C)C1: 0
CC(C)[C@@H]1CC[C@H](C(C)(C)C)C1: 1

**C10H16OS (±0.9 kJ/mol)**

C1CO[C@@H]2[C@@H]3CCC[C@H]3S[C@H]2C1: 64
C1C[C@@H]2[C@@H]3OCCC[C@H]3S[C@@H]2C1: 0
C1C[C@@H]2[C@H]3OCCC[C@@H]3S[C@H]2C1: 39
C1CO[C@@H]2[C@H]3CCC[C@H]3S[C@H]2C1: 4

**C15H15N5O3 (±4 kJ/mol)**

C=CC(=C)c1ccc(N(C(=O)OC)c2ncnc(OC)n2)cn1: 133
CC(=O)N[C@@]1(OC(=O)c2ccccc2)CCc2ncnnc2N1: 0
O=C(Cc1cnnnc1OC(=O)C1CCCC1)c1ccncn1: 215
C#CCc1cc([C@@H](O)C(=O)c2nn[nH]n2)oc1C(C)(C)CC#N: 404
CN(c1cnccc1NC(=O)c1ccncn1)C1(C(=O)O)CC1: 67
CNc1cncc([C@@H](O)c2cnc3conc3c2)c1C/C=N/O: 404

**C8H11F3O2 (±1 kJ/mol)**

COC[C@@H]1C[C@@H]1/C=C/OC(F)(F)F: 5
COC[C@@H]1C[C@@H]1/C=C\OC(F)(F)F: 5
COC[C@@H]1C[C@H]1/C=C\OC(F)(F)F: 0
COC[C@@H]1C[C@H]1/C=C/OC(F)(F)F: 5

**C7H12FP (±0.8 kJ/mol)**

CP(C)/C=C\C=C\CF: 3
CP(C)/C=C/C=C/CF: 0
CP(C)/C=C\C=C/CF: 12
CP(C)/C=C/C=C\CF: 7

**C9H13NS (±0.9 kJ/mol)**

N#C[C@@H]1CCS[C@@H]2CCC[C@@H]12: 1
N#C[C@@H]1CCS[C@H]2CCC[C@H]12: 0
N#C[C@@H]1CCS[C@@H]2CCC[C@H]12: 4
N#C[C@@H]1CCS[C@H]2CCC[C@@H]12: 4

**C12H12N2O3 (±3 kJ/mol)**

N#CCC[C@@H](CC=O)c1ccc([N+](=O)[O-])cc1: 388
CC(=O)NC[C@@H](C(=O)O)c1ccc(C#N)cc1: 0
CO/C(CC(=O)O)=N/Cc1ccc(C#N)cc1: 118
CC(=O)C[C@@H](C#N)Cc1ccc([N+](=O)[O-])cc1: 358
COC(=O)CN(C=O)Cc1ccc(C#N)cc1: 96
N#CC[C@@H](CC=O)Cc1ccc([N+](=O)[O-])cc1: 380